**Reaction thermochemistry, computed (isolated molecules, 298.15 K, ±0.9 kcal/mol)**

reaction,type,ΔH (kcal/mol)
COCNS(=O)(=O)c1cccc(C(C)C)c1 + methane (C) → propane (CCC) + COCNS(=O)(=O)c1cccc(C)c1,exchange of groups with methane,3.3
COCNS(=O)(=O)c1cccc(C(C)C)c1 + chlorine (ClCl) → COCNS(=O)(=O)c1ccc(Cl)c(C(C)C)c1 + hydrogen chloride (Cl),chlorination of the aromatic ring,-28.8
CC(=O)c1cccc(S(=O)(=O)NCC(C)(C)C)c1 + methanol (CO) → COC(C)(O)c1cccc(S(=O)(=O)NCC(C)(C)C)c1,addition of methanol to the carbonyl group,-7.6
CC(=O)c1cccc(S(=O)(=O)NCC(C)(C)C)c1 + chlorine (ClCl) → CC(=O)c1cccc(S(=O)(=O)NCC(C)(C)C)c1Cl + hydrogen chloride (Cl),chlorination of the aromatic ring,-22.2
CC(=O)Oc1cccc(CCCN)c1 + nitric acid (O[N+](=O)[O-]) → CC(=O)Oc1ccc([N+](=O)[O-])c(CCCN)c1 + water (O),nitration of the aromatic ring with nitric acid,-27.3
CC(=O)Oc1cccc(CCCN)c1 + chlorine (ClCl) → CC(=O)Oc1cc(CCCN)ccc1Cl + hydrogen chloride (Cl),chlorination of the aromatic ring,-27.6